**Geometry (computed, gas phase, Å, at the energy minimum)**

27
C12H14O
C -2.9107 -0.1856 -1.1061
C -1.5891 0.0396 -0.7331
H 4.5257 1.1873 -0.0078
H -4.5520 -1.5708 -1.1429
C 1.2076 0.3870 0.3703
C 0.5360 -0.7689 0.3438
C 2.6298 0.5316 0.8153
C 2.7190 1.4595 2.0257
H 1.0437 -1.6675 0.6812
C -0.8563 -0.9542 -0.0848
H 2.9999 -0.4563 1.1018
C -1.4841 -2.1830 0.1610
H -4.7201 0.6024 -2.0474
C -3.6787 0.8727 -1.7959
C -3.5239 -1.4099 -0.8447
H 3.1246 2.0399 -0.6558
H 2.3510 2.4545 1.7692
H -0.9246 -2.9658 0.6570
O -3.2386 1.9631 -2.0809
H 3.7525 1.5600 2.3572
H -3.2618 -3.3692 -0.0050
H 2.1242 1.0831 2.8565
C 3.4910 1.0654 -0.3285
H 3.4711 0.3929 -1.1847
C -2.8028 -2.4130 -0.2103
H -1.1509 0.9992 -0.9702
H 0.7176 1.3061 0.0590
SMILES: CC(C)/C=C/c1cccc(C=O)c1

22
C9H7F3O2S
C 1.0703 0.2936 -2.1942
H 1.4099 2.3006 -1.6325
C -0.4976 0.9835 1.8268
O -0.2679 2.7164 0.1618
F -0.2550 0.3150 -2.0170
F 1.3093 0.5236 -3.4871
H 0.5469 -1.6982 1.5641
S -2.6444 -0.3471 0.6108
C -1.2688 -2.4966 0.5693
O 2.1888 0.4880 0.8783
H -3.2949 -2.5150 -0.2887
H -1.2605 1.6319 2.2509
C 0.1517 1.7054 0.6720
H 2.8344 1.2232 -1.4833
C -2.4842 -1.9988 0.1962
C -1.0732 -0.3024 1.3072
C -0.4551 -1.5191 1.2035
C 1.7635 1.3183 -1.3284
C 1.4485 1.0821 0.1323
F 1.4881 -0.9452 -1.9216
H 0.2576 0.7594 2.5786
H -0.9672 -3.5184 0.4010
SMILES: O=C(Cc1cccs1)C(=O)CC(F)(F)F

25
C13H10N2
H -0.8483 -2.6905 3.2076
H -0.7363 -3.4566 0.8048
C -0.0011 -2.7491 1.1561
C 1.3985 0.2268 1.8232
C -0.4738 -1.3493 1.4964
C -0.0623 -2.2960 2.5834
H -1.0975 -0.3590 -3.3166
N -1.4859 2.7377 -4.8491
C -0.4146 2.4420 -1.5240
H 0.9780 -2.8320 0.7082
C -0.8037 0.2532 -2.4767
C -0.0379 0.4599 -0.1899
H -0.4180 3.5171 -1.6251
C -0.0407 1.8506 -0.3272
C -1.1748 2.2504 -3.8456
H 0.2394 2.4764 0.5070
C -0.7912 1.6431 -2.6040
H -0.4503 -1.4046 -1.1761
H -1.5378 -1.1909 1.3815
C 0.3504 -0.1863 1.0843
H 1.6178 -0.2435 2.7700
H 0.8749 -2.1318 3.0913
C -0.4389 -0.3289 -1.2735
C 2.2997 1.2626 1.4343
N 3.0543 2.0986 1.1596
SMILES: N#C/C=C(\c1ccc(C#N)cc1)C1CC1

21
C9H11N
C -0.6179 0.1486 -1.0129
C -1.1329 0.1744 0.3816
C 2.4193 0.0646 0.5734
H 1.7553 -1.8003 -0.0760
C 3.2286 -0.4702 1.6227
H -2.8356 1.0972 1.4789
N 3.8890 -0.8880 2.4784
C 0.8141 -0.2696 -1.3134
H -1.3442 -0.1712 -1.7499
H 0.7233 1.8713 -0.7175
H -2.3665 -1.6449 0.1062
C -2.5796 0.5072 0.6128
H -0.4346 0.5350 1.1246
C 1.6997 -0.7289 -0.2305
H 0.3197 1.5638 -2.4639
C -2.0840 -0.8971 0.8328
H -3.1898 0.6897 -0.2595
H -2.0037 -1.2551 1.8474
C 0.3892 1.1648 -1.4637
H 2.4241 1.1392 0.4599
H 0.9265 -0.8306 -2.2316
SMILES: N#C/C=C/[C@@H]1C[C@@H]1C1CC1

21
C9H11N
H -0.4829 2.5602 0.9815
C -0.7753 -2.2421 0.2418
H -1.9174 0.6802 0.1281
H -0.0087 0.7094 -2.2964
C -0.1057 -2.0844 -1.0958
C 0.2576 0.8214 -0.1024
H 1.1057 0.1538 -0.1583
H -2.1948 -1.4411 -1.2367
C 2.4344 1.0750 1.8559
H -1.3799 -3.1191 0.4125
H 0.8867 -1.6594 -1.1105
C 1.3212 1.9704 1.8350
H -0.8064 2.1634 -1.5298
H 1.3101 2.7515 2.5796
C 0.3324 1.8470 0.9364
H -0.2770 -2.8459 -1.8406
C -1.1017 0.2457 -0.4373
N 3.3333 0.3436 1.8725
C -1.2677 -1.2074 -0.7295
C -0.4303 1.1583 -1.4094
H -0.2335 -1.8806 1.1036
SMILES: N#C/C=C\[C@@H]1C[C@H]1C1CC1

15
C3H9FP2
P -0.3688 0.3471 -0.6976
H 0.2987 -1.3073 1.0150
H 0.1348 1.9889 1.0258
H 1.3266 0.2572 -2.4286
C 0.9243 -0.4665 -1.7201
H 0.4857 -1.2854 -2.2888
H 1.5217 0.9104 0.7670
F -1.4891 0.6889 2.3722
H 1.1565 2.1937 -0.4016
H 1.7417 -0.8534 -1.1095
P -1.9179 -0.7517 1.8005
H -2.9038 -0.2883 0.8939
C 0.7177 1.4609 0.2752
H -0.9936 -1.8840 -0.0305
C -0.6344 -1.0104 0.5272
SMILES: CP(C)C[P@@H]F